# Bonds broken and formed (calculated, isolated molecules, 298.15 K, bond dissociation enthalpies in kJ/mol, ±2 kJ/mol)

NC(=O)C(c1ccccc1)c1ccco1 + hydrogen bromide, Br → 2-bromofuran, Brc1ccco1 + NC(=O)Cc1ccccc1: ΔH 44.8 kJ/mol
  broken: C-C in NC(=O)C(c1ccccc1)c1ccco1 411.3, Br-H in hydrogen bromide, Br 364.7
  formed: C-Br in 2-bromofuran, Brc1ccco1 359.6, C-H in NC(=O)Cc1ccccc1 371.6

NC(CF)c1ccccc1 + chloromethane, CCl → CC(CF)c1ccccc1 + NCl: ΔH 86.7 kJ/mol
  broken: C-N in NC(CF)c1ccccc1 323.3, C-Cl in chloromethane, CCl 349.7
  formed: C-C in CC(CF)c1ccccc1 329.9, N-Cl in NCl 256.4